**Computed conformers of O/N=C/COc1ccccc1 (isolated molecules, atoms numbered as in the SMILES, hydrogens last, ±0.4 kJ/mol)**

conformer,shape,ΔE (kJ/mol)
1,H12-O1-N2-C3 179°; N2-C3-C4-O5 130°; C3-C4-O5-C6 -77°; C4-O5-C6-C7 -179°,0.0
2,H12-O1-N2-C3 -178°; N2-C3-C4-O5 -126°; C3-C4-O5-C6 -176°; C4-O5-C6-C7 178°,0.5
3,H12-O1-N2-C3 179°; N2-C3-C4-O5 123°; C3-C4-O5-C6 79°; C4-O5-C6-C7 0°,4.4